**Enthalpies of homolysis (calculated, gas phase, 298.15 K, machine-learned potential, ±0.5 kcal/mol)**

OCC1CCCCC1S:

| bond | radicals formed | enthalpy of homolysis (kcal/mol) |
| --- | --- | --- |
| C-S | OCC1[CH]CCCC1 + sulfanyl radical, [SH] | 75.1 |
| C-C | [CH2]O + SC1[CH]CCCC1 | 85.5 |
| S-H | OCC1CCCCC1[S] + hydrogen atom, [H] | 87.2 |
| C-H | OCC1CCCC[C]1S + hydrogen atom, [H] | 92.7 |
| C-O | hydroxyl radical, [OH] + [CH2]C1CCCCC1S | 94.5 |
| C-H | O[CH]C1CCCCC1S + hydrogen atom, [H] | 95.3 |
| C-H | OC[C]1CCCCC1S + hydrogen atom, [H] | 96.6 |
| C-H | OCC1CCC[CH]C1S + hydrogen atom, [H] | 98.0 |
| C-H | OCC1CC[CH]CC1S + hydrogen atom, [H] | 99.1 |
| C-H | OCC1C[CH]CCC1S + hydrogen atom, [H] | 99.5 |
| C-H | OCC1[CH]CCCC1S + hydrogen atom, [H] | 99.7 |
| O-H | [O]CC1CCCCC1S + hydrogen atom, [H] | 104.4 |

SC1CCCCC1Br:

| bond | radicals formed | enthalpy of homolysis (kcal/mol) |
| --- | --- | --- |
| C-Br | SC1[CH]CCCC1 + bromine atom, [Br] | 71.2 |
| C-S | sulfanyl radical, [SH] + BrC1[CH]CCCC1 | 71.3 |
| S-H | [S]C1CCCCC1Br + hydrogen atom, [H] | 87.7 |
| C-H | S[C]1CCCCC1Br + hydrogen atom, [H] | 89.6 |
| C-H | SC1CCCC[C]1Br + hydrogen atom, [H] | 96.3 |
| C-H | SC1CCC[CH]C1Br + hydrogen atom, [H] | 96.5 |
| C-H | SC1C[CH]CCC1Br + hydrogen atom, [H] | 99.1 |
| C-H | SC1CC[CH]CC1Br + hydrogen atom, [H] | 99.4 |
| C-H | SC1[CH]CCCC1Br + hydrogen atom, [H] | 99.4 |

SC1CCCCC1Cl:

| bond | radicals formed | enthalpy of homolysis (kcal/mol) |
| --- | --- | --- |
| C-S | sulfanyl radical, [SH] + ClC1[CH]CCCC1 | 73.5 |
| C-Cl | SC1[CH]CCCC1 + chlorine atom, [Cl] | 85.3 |
| S-H | [S]C1CCCCC1Cl + hydrogen atom, [H] | 87.9 |
| C-H | S[C]1CCCCC1Cl + hydrogen atom, [H] | 92.0 |
| C-H | SC1CCCC[C]1Cl + hydrogen atom, [H] | 95.5 |
| C-H | SC1CCC[CH]C1Cl + hydrogen atom, [H] | 98.6 |
| C-H | SC1[CH]CCCC1Cl + hydrogen atom, [H] | 99.2 |
| C-H | SC1C[CH]CCC1Cl + hydrogen atom, [H] | 99.2 |
| C-H | SC1CC[CH]CC1Cl + hydrogen atom, [H] | 99.4 |